# Reaction enthalpies from bond strengths, calculated (isolated molecules, 298.15 K, bond dissociation enthalpies in kcal/mol, ±0.6 kcal/mol)

CCc1ccc(C=O)nc1 + CCl (chloromethane) -> C (methane) + O=Cc1ccc(CCCl)cn1
Broken: H-C in CCc1ccc(C=O)nc1 101.8, C-Cl in CCl (chloromethane) 83.6
Formed: H-C in C (methane) 104.7, C-Cl in O=Cc1ccc(CCCl)cn1 84.6
ΔH = 185.4 - 189.3 = -3.9 kcal/mol

CC(C)(C)c1ccncc1S + ClCl (chlorine) -> CC(C)(CCl)c1ccncc1S + Cl (hydrogen chloride)
Broken: C-H in CC(C)(C)c1ccncc1S 99.8, Cl-Cl in ClCl (chlorine) 57.8
Formed: C-Cl in CC(C)(CCl)c1ccncc1S 83.0, H-Cl in Cl (hydrogen chloride) 103.0
ΔH = 157.6 - 186.0 = -28.4 kcal/mol